Bonds broken and formed (calculated, isolated molecules, 298.15 K, bond dissociation enthalpies in kcal/mol, machine-learned potential, ±0.6 kcal/mol)

COS(=O)(=O)c1cccc(C(F)F)c1 + Cl → COS(=O)(=O)c1cccc(C(F)Cl)c1 + F; broken C-F in COS(=O)(=O)c1cccc(C(F)F)c1 107.3, Cl-H in Cl 103.0; formed C-Cl in COS(=O)(=O)c1cccc(C(F)Cl)c1 72.2, F-H in F 136.3; ΔH 210.3 - 208.5 = 1.8 kcal/mol

COS(=O)(=O)c1cccc(CC(=O)O)c1 + CCl → C + COS(=O)(=O)c1ccc(Cl)c(CC(=O)O)c1; broken H-C in COS(=O)(=O)c1cccc(CC(=O)O)c1 113.1, C-Cl in CCl 83.6; formed H-C in C 104.7, C-Cl in COS(=O)(=O)c1ccc(Cl)c(CC(=O)O)c1 96.8; ΔH 196.7 - 201.5 = -4.8 kcal/mol